Bond lengths and angles (calculated, gas phase, atoms numbered as in the SMILES, hydrogens last):

**C1C[C@H]2CNO[C@@H]2C1**

| bond | length (Å) |
| --- | --- |
| C1-C2 | 1.565 |
| C2-C3 | 1.517 |
| C3-C4 | 1.509 |
| C4-N5 | 1.492 |
| N5-O6 | 1.488 |
| O6-C7 | 1.406 |
| C7-C8 | 1.511 |
| C8-C1 | 1.562 |
| C7-C3 | 1.507 |

| angle | value (degrees) |
| --- | --- |
| C2-C1-C8 | 107.0 |
| C1-C2-C3 | 101.8 |
| C2-C3-C4 | 129.1 |
| C2-C3-C7 | 101.2 |
| C4-C3-C7 | 98.5 |
| C3-C4-N5 | 103.0 |
| C4-N5-O6 | 106.9 |
| N5-O6-C7 | 104.4 |
| O6-C7-C8 | 121.0 |
| O6-C7-C3 | 105.3 |
| C8-C7-C3 | 103.2 |
| C7-C8-C1 | 100.8 |

**C1C[C@H]2CO[C@H](Nc3nn[nH]n3)[C@H]2CCS1**

| bond | length (Å) |
| --- | --- |
| C1-C2 | 1.527 |
| C2-C3 | 1.522 |
| C3-C4 | 1.536 |
| C4-O5 | 1.416 |
| O5-C6 | 1.421 |
| C6-N7 | 1.425 |
| N7-C8 | 1.375 |
| C8:N9 | 1.355 |
| N9:N10 | 1.311 |
| N10:N11 | 1.310 |
| N11:N12 | 1.332 |
| C6-C13 | 1.534 |
| C13-C14 | 1.522 |
| C14-C15 | 1.526 |
| C15-S16 | 1.803 |
| S16-C1 | 1.803 |
| C13-C3 | 1.551 |
| N12:C8 | 1.326 |

| angle | value (degrees) |
| --- | --- |
| C2-C1-S16 | 115.5 |
| C1-C2-C3 | 114.6 |
| C2-C3-C4 | 111.2 |
| C2-C3-C13 | 118.9 |
| C4-C3-C13 | 102.6 |
| C3-C4-O5 | 106.1 |
| C4-O5-C6 | 104.2 |
| O5-C6-N7 | 111.1 |
| O5-C6-C13 | 105.7 |
| N7-C6-C13 | 112.8 |
| C6-N7-C8 | 118.9 |
| N7-C8-N9 | 122.1 |
| N7-C8-N12 | 124.8 |
| N9-C8-N12 | 113.0 |